## Computed conformers (gas phase, atoms numbered as in the SMILES, hydrogens last, ±0.4 kJ/mol)

### N#CCC(=O)C(=O)Cc1ccc([N+](=O)[O-])cc1

conformer: shape | relative energy (kJ/mol)
1: C2-C3-C4-O5 0°; C3-C4-C6-O7 6°; C4-C6-C8-C9 80°; C6-C8-C9-C10 79°; C11-C12-N13-O14 -2° | 0.00
2: C2-C3-C4-O5 0°; C3-C4-C6-O7 -9°; C4-C6-C8-C9 -80°; C6-C8-C9-C10 96°; C11-C12-N13-O14 179° | 0.03
3: C2-C3-C4-O5 124°; C3-C4-C6-O7 -27°; C4-C6-C8-C9 -65°; C6-C8-C9-C10 -64°; C11-C12-N13-O14 176° | 0.43
4: C2-C3-C4-O5 112°; C3-C4-C6-O7 -7°; C4-C6-C8-C9 85°; C6-C8-C9-C10 78°; C11-C12-N13-O14 -180° | 3.05
5: C2-C3-C4-O5 0°; C3-C4-C6-O7 0°; C4-C6-C8-C9 -180°; C6-C8-C9-C10 90°; C11-C12-N13-O14 179° | 3.85

### C=C[C@@H](OC(=O)CCN)B(O)O

1: C1-C2-C3-O4 127°; C2-C3-O4-C5 168°; C3-O4-C5-O6 2°; O4-C5-C7-C8 108°; C5-C7-C8-N9 -61° | 0.00
2: C1-C2-C3-O4 130°; C2-C3-O4-C5 165°; C3-O4-C5-O6 1°; O4-C5-C7-C8 109°; C5-C7-C8-N9 -60° | 9.69
3: C1-C2-C3-O4 -6°; C2-C3-O4-C5 -179°; C3-O4-C5-O6 -2°; O4-C5-C7-C8 165°; C5-C7-C8-N9 -63° | 11.36
4: C1-C2-C3-O4 -7°; C2-C3-O4-C5 177°; C3-O4-C5-O6 2°; O4-C5-C7-C8 81°; C5-C7-C8-N9 66° | 15.08
5: C1-C2-C3-O4 -10°; C2-C3-O4-C5 172°; C3-O4-C5-O6 -4°; O4-C5-C7-C8 -55°; C5-C7-C8-N9 -56° | 17.52

### OC[C@@H](F)c1ccc(F)cc1

1: H12-O1-C2-C3 -57°; O1-C2-C3-F4 60°; C2-C3-C5-C6 95° | 0.00
2: H12-O1-C2-C3 66°; O1-C2-C3-F4 178°; C2-C3-C5-C6 93° | 4.51
3: H12-O1-C2-C3 172°; O1-C2-C3-F4 170°; C2-C3-C5-C6 -91° | 9.91
4: H12-O1-C2-C3 -168°; O1-C2-C3-F4 68°; C2-C3-C5-C6 83° | 10.12
5: H12-O1-C2-C3 166°; O1-C2-C3-F4 -69°; C2-C3-C5-C6 96° | 12.91

### Fc1cscc1S

1: C5-C6-S7-H10 179° | 0.00
2: C5-C6-S7-H10 -1° | 3.99

### OB(O)[C@@H](CF)Oc1[nH]nc(COc2nn[nH]c2F)c1S

1: H22-O1-B2-O3 -4°; O1-B2-O3-H23 170°; O1-B2-C4-C5 48°; B2-C4-C5-F6 -169°; B2-C4-O7-C8 64°; hydrogen bond O3-H···N15 2.06 Å | 0.00
2: H22-O1-B2-O3 1°; O1-B2-O3-H23 -180°; O1-B2-C4-C5 55°; B2-C4-C5-F6 56°; B2-C4-O7-C8 176° | 8.07
3: H22-O1-B2-O3 1°; O1-B2-O3-H23 -179°; O1-B2-C4-C5 54°; B2-C4-C5-F6 56°; B2-C4-O7-C8 176° | 10.38
4: H22-O1-B2-O3 174°; O1-B2-O3-H23 -179°; O1-B2-C4-C5 -16°; B2-C4-C5-F6 48°; B2-C4-O7-C8 67° | 27.21
5: H22-O1-B2-O3 2°; O1-B2-O3-H23 -1°; O1-B2-C4-C5 56°; B2-C4-C5-F6 53°; B2-C4-O7-C8 177° | 30.61

### CB(C)CP(C)C

1: C1-B2-C4-P5 70°; B2-C4-P5-C6 170° | 0.00
2: C1-B2-C4-P5 -91°; B2-C4-P5-C6 179° | 0.44
3: C1-B2-C4-P5 -69°; B2-C4-P5-C6 -70° | 0.58
4: C1-B2-C4-P5 85°; B2-C4-P5-C6 42° | 2.55
5: C1-B2-C4-P5 -93°; B2-C4-P5-C6 44° | 2.66